Computed bonds broken and formed (isolated molecules, 298.15 K, bond dissociation enthalpies in kJ/mol, ±2 kJ/mol)

NCC(O)CO[N+](=O)[O-] + O -> NCC(O)COO + O=[NH+][O-]; broken O-N in NCC(O)CO[N+](=O)[O-] 166.2, O-H in O 496.4; formed O-O in NCC(O)COO 187.5, N-H in O=[NH+][O-] 294.5; ΔH 662.6 - 482.0 = 180.6 kJ/mol